## Computed effects of one substituent (gas phase, 298.15 K, ±2 kJ/mol)

### Bond dissociation enthalpy

{"substituent": "4-cyanophenyl", "molecule": "N#Cc1ccc(CC(CO)OC(F)(F)F)cc1", "product": "[CH2]c1ccc(C#N)cc1 + OC[CH]OC(F)(F)F", "bond_dissociation_enthalpy_kj_per_mol": 332}
{"substituent": "aminomethyl", "molecule": "NCCC(CO)OC(F)(F)F", "product": "[CH2]CN + OC[CH]OC(F)(F)F", "bond_dissociation_enthalpy_kj_per_mol": 394}
{"substituent": "bromo", "molecule": "OCC(CBr)OC(F)(F)F", "product": "OC[CH]OC(F)(F)F + [CH2]Br", "bond_dissociation_enthalpy_kj_per_mol": 379}
{"substituent": "trifluoromethyl", "molecule": "OCC(CC(F)(F)F)OC(F)(F)F", "product": "OC[CH]OC(F)(F)F + [CH2]C(F)(F)F", "bond_dissociation_enthalpy_kj_per_mol": 386}
{"substituent": "carbamoyl", "molecule": "NC(=O)CC(CO)OC(F)(F)F", "product": "[CH2]C(N)=O + OC[CH]OC(F)(F)F", "bond_dissociation_enthalpy_kj_per_mol": 370}
{"substituent": "vinyl", "molecule": "C=CCC(CO)OC(F)(F)F", "product": "[CH2]C=C + OC[CH]OC(F)(F)F", "bond_dissociation_enthalpy_kj_per_mol": 322}
{"substituent": "H", "molecule": "CC(CO)OC(F)(F)F", "product": "[CH3] + OC[CH]OC(F)(F)F", "bond_dissociation_enthalpy_kj_per_mol": 386}

{"substituent": "amino", "molecule": "Nc1ccc(Br)nn1", "product": "Nc1[c]cc(Br)nn1 + [H]", "bond_dissociation_enthalpy_kj_per_mol": 464}
{"substituent": "hydroxymethyl", "molecule": "OCc1ccc(Br)nn1", "product": "OCc1[c]cc(Br)nn1 + [H]", "bond_dissociation_enthalpy_kj_per_mol": 468}
{"substituent": "methyl", "molecule": "Cc1ccc(Br)nn1", "product": "Cc1[c]cc(Br)nn1 + [H]", "bond_dissociation_enthalpy_kj_per_mol": 464}
{"substituent": "chloro", "molecule": "Clc1ccc(Br)nn1", "product": "Clc1[c]cc(Br)nn1 + [H]", "bond_dissociation_enthalpy_kj_per_mol": 473}
{"substituent": "phenyl", "molecule": "Brc1ccc(-c2ccccc2)nn1", "product": "Brc1c[c]c(-c2ccccc2)nn1 + [H]", "bond_dissociation_enthalpy_kj_per_mol": 461}
{"substituent": "benzyl", "molecule": "Brc1ccc(Cc2ccccc2)nn1", "product": "Brc1c[c]c(Cc2ccccc2)nn1 + [H]", "bond_dissociation_enthalpy_kj_per_mol": 467}
{"substituent": "bromo", "molecule": "Brc1ccc(Br)nn1", "product": "Brc1[c]cc(Br)nn1 + [H]", "bond_dissociation_enthalpy_kj_per_mol": 472}
{"substituent": "ethyl", "molecule": "CCc1ccc(Br)nn1", "product": "CCc1[c]cc(Br)nn1 + [H]", "bond_dissociation_enthalpy_kj_per_mol": 465}
{"substituent": "nitro", "molecule": "O=[N+]([O-])c1ccc(Br)nn1", "product": "O=[N+]([O-])c1[c]cc(Br)nn1 + [H]", "bond_dissociation_enthalpy_kj_per_mol": 478}
{"substituent": "tert-butyl", "molecule": "CC(C)(C)c1ccc(Br)nn1", "product": "CC(C)(C)c1[c]cc(Br)nn1 + [H]", "bond_dissociation_enthalpy_kj_per_mol": 461}
{"substituent": "cyclopropyl", "molecule": "Brc1ccc(C2CC2)nn1", "product": "Brc1c[c]c(C2CC2)nn1 + [H]", "bond_dissociation_enthalpy_kj_per_mol": 466}
{"substituent": "hydroxy", "molecule": "Oc1ccc(Br)nn1", "product": "Oc1[c]cc(Br)nn1 + [H]", "bond_dissociation_enthalpy_kj_per_mol": 474}
{"substituent": "methylsulfonyl", "molecule": "CS(=O)(=O)c1ccc(Br)nn1", "product": "CS(=O)(=O)c1[c]cc(Br)nn1 + [H]", "bond_dissociation_enthalpy_kj_per_mol": 478}
{"substituent": "vinyl", "molecule": "C=Cc1ccc(Br)nn1", "product": "C=Cc1[c]cc(Br)nn1 + [H]", "bond_dissociation_enthalpy_kj_per_mol": 462}
{"substituent": "acetoxy", "molecule": "CC(=O)Oc1ccc(Br)nn1", "product": "CC(=O)Oc1[c]cc(Br)nn1 + [H]", "bond_dissociation_enthalpy_kj_per_mol": 472}
{"substituent": "methoxy", "molecule": "COc1ccc(Br)nn1", "product": "COc1[c]cc(Br)nn1 + [H]", "bond_dissociation_enthalpy_kj_per_mol": 473}
{"substituent": "methylthio", "molecule": "CSc1ccc(Br)nn1", "product": "CSc1[c]cc(Br)nn1 + [H]", "bond_dissociation_enthalpy_kj_per_mol": 468}
{"substituent": "trifluoromethyl", "molecule": "FC(F)(F)c1ccc(Br)nn1", "product": "FC(F)(F)c1[c]cc(Br)nn1 + [H]", "bond_dissociation_enthalpy_kj_per_mol": 473}
{"substituent": "formyl", "molecule": "O=Cc1ccc(Br)nn1", "product": "O=Cc1[c]cc(Br)nn1 + [H]", "bond_dissociation_enthalpy_kj_per_mol": 477}
{"substituent": "carbamoyl", "molecule": "NC(=O)c1ccc(Br)nn1", "product": "NC(=O)c1[c]cc(Br)nn1 + [H]", "bond_dissociation_enthalpy_kj_per_mol": 480}

### Proton affinity

{"substituent": "formyl", "molecule": "O=CCC(=O)C(=O)CCCO", "product": "O=CCC(=[OH+])C(=O)CCCO", "proton_affinity_kj_per_mol": 851}
{"substituent": "propynyl", "molecule": "CC#CCC(=O)C(=O)CCCO", "product": "CC#CCC(=[OH+])C(=O)CCCO", "proton_affinity_kj_per_mol": 852}
{"substituent": "H", "molecule": "CC(=O)C(=O)CCCO", "product": "CC(=[OH+])C(=O)CCCO", "proton_affinity_kj_per_mol": 854}
{"substituent": "methyl", "molecule": "CCC(=O)C(=O)CCCO", "product": "CCC(=[OH+])C(=O)CCCO", "proton_affinity_kj_per_mol": 861}
{"substituent": "2-furyl", "molecule": "O=C(CCCO)C(=O)Cc1ccco1", "product": "O=C(CCCO)C(=[OH+])Cc1ccco1", "proton_affinity_kj_per_mol": 856}
{"substituent": "phenyl", "molecule": "O=C(CCCO)C(=O)Cc1ccccc1", "product": "O=C(CCCO)C(=[OH+])Cc1ccccc1", "proton_affinity_kj_per_mol": 871}